Bonds broken and formed, computed (isolated molecules, 298.15 K, bond dissociation enthalpies in kcal/mol, ±0.5 kcal/mol):

C#CCCOC(C)=S + F -> CC(=S)OCCF + C#C: ΔH 16.1 kcal/mol
  broken: C-C in C#CCCOC(C)=S 125.2, F-H in F 136.3
  formed: C-F in CC(=S)OCCF 112.2, C-H in C#C 133.2